Computed bonds broken and formed (gas phase, 298.15 K, bond dissociation enthalpies in kJ/mol, ±2 kJ/mol)

NCc1nc([N+](=O)[O-])co1 + hydrogen sulfide (S) -> O=[N+]([O-])c1coc(S)n1 + methylamine (CN); broken C-C in NCc1nc([N+](=O)[O-])co1 449.8, S-H in hydrogen sulfide (S) 380.5; formed C-S in O=[N+]([O-])c1coc(S)n1 398.5, C-H in methylamine (CN) 387.8; ΔH 830.3 - 786.3 = 44.0 kJ/mol

NCc1ncco1 + hydrogen peroxide (OO) -> OCc1ncco1 + hydroxylamine (NO); broken C-N in NCc1ncco1 308.0, O-O in hydrogen peroxide (OO) 209.5; formed C-O in OCc1ncco1 339.9, N-O in hydroxylamine (NO) 265.9; ΔH 517.5 - 605.8 = -88.3 kJ/mol

Nc1coc(Br)n1 + hydrogen bromide (Br) -> Brc1coc(Br)n1 + ammonia (N); broken C-N in Nc1coc(Br)n1 463.2, Br-H in hydrogen bromide (Br) 364.7; formed C-Br in Brc1coc(Br)n1 356.1, N-H in ammonia (N) 448.6; ΔH 827.9 - 804.7 = 23.2 kJ/mol

Nc1coc(S)n1 + methane (C) -> methylamine (CN) + Sc1ncco1; broken N-C in Nc1coc(S)n1 461.4, C-H in methane (C) 438.0; formed N-C in methylamine (CN) 352.4, C-H in Sc1ncco1 498.8; ΔH 899.4 - 851.2 = 48.2 kJ/mol